Calculated geometry (isolated molecules, Å, at the energy minimum)

22
C6H13BrOSi
H 1.38 -3.85 1.27
C -0.94 -1.29 0.79
H -1.88 0.63 0.75
H 0.44 2.43 -3.20
H -0.35 -3.89 1.71
H 1.08 4.37 -1.91
H -1.65 -1.63 1.56
H -1.32 -1.69 -0.15
C -0.87 0.22 0.76
Br -1.78 3.08 -0.72
C 0.38 -1.97 1.09
C -0.11 0.74 -0.45
H -0.57 0.38 -1.37
O 1.37 -1.34 1.39
C 0.39 -3.48 1.02
H 2.41 2.36 -1.81
Si 1.04 2.90 -1.94
C 0.00 2.26 -0.51
H -0.38 0.58 1.67
H 0.36 2.65 0.44
H 0.91 0.35 -0.42
H 0.11 -3.80 0.02
SMILES: CC(=O)CCC[C@@H]([SiH3])Br

18
C5H7F3O2S
S 1.77 0.12 1.12
H -1.56 2.25 -3.31
H -0.25 1.08 -3.60
C -1.08 1.36 -2.95
F -1.00 -0.67 2.39
H -0.40 1.17 0.98
H 0.89 2.13 0.30
O 0.27 -0.39 -1.53
F -0.55 -2.77 2.54
H -1.78 0.53 -2.90
H 1.73 -2.21 1.46
O -0.59 1.68 -1.64
C 0.94 -1.47 1.30
C 0.49 1.12 0.35
H 0.40 -1.72 0.39
C 0.01 -1.55 2.48
C 0.07 0.69 -1.03
F 0.62 -1.34 3.64
SMILES: COC(=O)CSCC(F)(F)F